Enthalpies of isomers, computed (isolated molecules, 298.15 K)

**C6H9NO3 (±0.02 eV)**

isomer: relative enthalpy (eV)
- COC(=O)/C=C\[C@H](N)C=O: 1.272
- CC(=O)CC/C=C/[N+](=O)[O-]: 3.684
- CC(=O)NC/C=C\C(=O)O: 0.000
- COC(=O)/C=C\CC(N)=O: 0.191
- COC(=O)C/C=C\C(N)=O: 0.293

**C10H14O3 (±0.01 eV)**

- C=C/C=C(\C(=O)OC)C(=O)C(C)C: 0.024
- C=C/C=C(/C(=O)OC)C(=O)C(C)C: 0.000

**C6H9BrO2 (±0.008 eV)**

- COC(=O)C/C=C\CBr: 0.061
- COC(=O)C/C=C/CBr: 0.000